Computed reaction enthalpies from bond strengths (gas phase, 298.15 K, bond dissociation enthalpies in kcal/mol, ±0.5 kcal/mol):

O=[N+]([O-])c1cnon1 + C → Cc1nonc1[N+](=O)[O-] + [H][H]; broken C-H in O=[N+]([O-])c1cnon1 122.2, C-H in C 104.7; formed C-C in Cc1nonc1[N+](=O)[O-] 116.6, H-H in [H][H] 104.1; ΔH 226.9 - 220.7 = 6.2 kcal/mol